Computed positions (Å), relaxed molecules. Atoms in the order of the SMILES, hydrogens last

atom x y z
C1 0.625 -0.400 3.171
C2 0.284 -0.689 1.732
O3 0.675 -1.686 1.168
C4 -0.583 0.339 1.031
C5 -0.780 0.051 -0.427
C6 -1.083 1.168 -1.371
C7 0.280 0.499 -1.407
Si8 0.723 -0.610 -2.817
H9 1.155 -1.242 3.605
H10 1.250 0.492 3.226
H11 -0.281 -0.192 3.741
H12 -1.541 0.372 1.561
H13 -0.132 1.326 1.173
H14 -1.246 -0.902 -0.637
H15 -1.133 2.169 -0.968
H16 -1.767 0.975 -2.186
H17 1.080 1.082 -0.965
H18 1.784 -1.564 -2.443
H19 -0.496 -1.356 -3.198
H20 1.183 0.167 -3.987

Bonds of each atom but hydrogen, with their lengths:
C1: C2 1.507, H9 1.085, H10 1.091, H11 1.090
C2: C1 1.507, O3 1.210, C4 1.517
O3: C2 1.210
C4: C2 1.517, C5 1.499, H12 1.095, H13 1.094
C5: C4 1.499, C6 1.494, C7 1.512, H14 1.081
C6: C5 1.494, C7 1.519, H15 1.080, H16 1.081
C7: C5 1.512, C6 1.519, Si8 1.848, H17 1.084
Si8: C7 1.848, H18 1.475, H19 1.479, H20 1.478

Double bond: C2=O3

SMILES: CC(=O)C[C@H]1C[C@@H]1[SiH3]


atom x y z
C1 1.703 -1.954 1.292
C2 0.454 -2.291 1.601
C3 -0.746 -1.410 1.372
O4 -0.402 -0.223 0.664
C5 -0.393 -0.403 -0.745
C6 0.002 0.884 -1.382
C7 1.038 1.006 -2.212
C8 1.440 2.272 -2.900
C9 1.364 2.143 -4.420
N10 -1.394 -1.096 2.613
C11 -2.694 -0.479 2.403
C12 -0.580 -0.286 3.508
H13 2.525 -2.629 1.482
H14 1.924 -0.992 0.851
H15 0.233 -3.250 2.054
H16 -1.476 -1.967 0.771
H17 0.305 -1.195 -1.032
H18 -1.398 -0.703 -1.070
H19 -0.604 1.750 -1.136
H20 1.633 0.123 -2.434
H21 2.463 2.526 -2.615
H22 0.801 3.088 -2.560
H23 1.997 1.329 -4.771
H24 1.693 3.059 -4.909
H25 0.344 1.932 -4.737
H26 -3.201 -0.385 3.361
H27 -3.298 -1.115 1.757
H28 -2.620 0.516 1.948
H29 -0.412 0.725 3.119
H30 0.385 -0.762 3.664
H31 -1.089 -0.211 4.467

Bonds of each atom but hydrogen, with their lengths:
C1: C2 1.330, H13 1.080, H14 1.081
C2: C1 1.330, C3 1.506, H15 1.083
C3: C2 1.506, O4 1.424, N10 1.435, H16 1.097
O4: C3 1.424, C5 1.420
C5: O4 1.420, C6 1.489, H17 1.094, H18 1.098
C6: C5 1.489, C7 1.333, H19 1.085
C7: C6 1.333, C8 1.496, H20 1.088
C8: C7 1.496, C9 1.527, H21 1.092, H22 1.091
C9: C8 1.527, H23 1.089, H24 1.089, H25 1.089
N10: C3 1.435, C11 1.454, C12 1.456
C11: N10 1.454, H26 1.088, H27 1.089, H28 1.097
C12: N10 1.456, H29 1.096, H30 1.087, H31 1.088

Double bonds: C1=C2, C6=C7

C3 [C@H]: H16, O4, N10 anticlockwise seen from C2
C6=C7 E: C5 and C8 on opposite sides

SMILES: C=C[C@H](OC/C=C/CC)N(C)C


atom x y z
C1 1.811 0.525 -0.512
C2 0.969 -0.332 -1.101
C3 1.439 -1.459 -1.968
N4 -0.427 -0.267 -1.005
C5 -1.239 0.187 0.013
O6 -2.448 0.272 -0.145
N7 -0.671 0.503 1.212
Si8 -1.755 0.985 2.492
H9 1.474 1.389 0.038
H10 2.874 0.371 -0.614
H11 2.519 -1.440 -2.073
H12 1.136 -2.419 -1.547
H13 0.998 -1.382 -2.963
H14 -0.963 -0.628 -1.776
H15 0.310 0.316 1.337
H16 -0.855 1.223 3.637
H17 -2.457 2.227 2.143
H18 -2.714 -0.074 2.832

Bonds of each atom but hydrogen, with their lengths:
C1: C2 1.338, H9 1.078, H10 1.079
C2: C1 1.338, C3 1.498, N4 1.401
C3: C2 1.498, H11 1.085, H12 1.091, H13 1.091
N4: C2 1.401, C5 1.379, H14 1.006
C5: N4 1.379, O6 1.222, N7 1.364
O6: C5 1.222
N7: C5 1.364, Si8 1.745, H15 1.006
Si8: N7 1.745, H16 1.476, H17 1.469, H18 1.469

Double bonds: C1=C2, C5=O6

SMILES: C=C(C)NC(=O)N[SiH3]